## Conformers of COCC/N=C(/CC(C)C)OC (computed, isolated molecules, atoms numbered as in the SMILES, hydrogens last, ±0.4 kJ/mol)

conformer	shape	relative energy (kJ/mol)
1	C1-O2-C3-C4 -179°; O2-C3-C4-N5 -180°; C3-C4-N5-C6 -176°; N5-C6-C7-C8 10°; C6-C7-C8-C9 71°	0.00
2	C1-O2-C3-C4 175°; O2-C3-C4-N5 -68°; C3-C4-N5-C6 114°; N5-C6-C7-C8 9°; C6-C7-C8-C9 71°	2.13
3	C1-O2-C3-C4 -176°; O2-C3-C4-N5 72°; C3-C4-N5-C6 -141°; N5-C6-C7-C8 106°; C6-C7-C8-C9 -66°	3.31
4	C1-O2-C3-C4 69°; O2-C3-C4-N5 -85°; C3-C4-N5-C6 175°; N5-C6-C7-C8 7°; C6-C7-C8-C9 73°	5.84